## Electron affinities of radicals, computed (isolated molecules, 298.15 K, ±2 kJ/mol)

| radical | anion | electron affinity (kJ/mol) |
| --- | --- | --- |
| [CH2]C(=O)OCCC(C)C(N)=O | [CH2-]C(=O)OCCC(C)C(N)=O | 228 |
| C[C](CCOC(C)=O)C(N)=O | CC(=O)OCC[C-](C)C(N)=O | 159 |
| CC(=O)OCCC(C)C([NH])=O | CC(=O)OCCC(C)C([NH-])=O | 296 |
| [CH2]C(=O)OCCC(C)C=O | [CH2-]C(=O)OCCC(C)C=O | 199 |
| C[C](C=O)CCOC(C)=O | CC(=O)OCC[C-](C)C=O | 183 |
| [CH2]C(=O)OCCC(C)CN | [CH2-]C(=O)OCCC(C)CN | 189 |
| CC(=O)OCCC(C)C[NH] | CC(=O)OCCC(C)C[NH-] | 95 |